Computed reaction energies (isolated molecules, 298.15 K, machine-learned potential, ±3 kJ/mol)

reaction,reaction enthalpy (kJ/mol),Gibbs energy of reaction (kJ/mol),log10 K
C=CCOC(=O)c1cccc(C(C)=O)c1 + O -> CC(=O)c1cccc(C(=O)OCC(C)O)c1,-59,-12,2.1
C=CCOC(=O)c1cccc(C(C)=O)c1 + Br -> CC(=O)c1cccc(C(=O)OCCCBr)c1,-78,-30,5.2
C=CCOC(=O)c1cccc(C)c1 + O[N+](=O)[O-] -> C=CCOC(=O)c1cccc(C)c1[N+](=O)[O-] + O,-102,-92,16.1
C=CCOC(=O)c1cccc(C)c1 + [H][H] -> CCCOC(=O)c1cccc(C)c1,-133,-96,16.9
C=CCOC(=O)c1cccc(C=C)c1 + O -> C=CCOC(=O)c1cccc(CCO)c1,-31,17,-2.9
C=CCOC(=O)c1cccc(C=C)c1 + ClCl -> C=CCOC(=O)c1ccc(Cl)c(C=C)c1 + Cl,-120,-117,20.5
C=CCOC(=O)c1cccc(C=O)c1 + CN -> C=CCOC(=O)c1cccc(C=NC)c1 + O,-23,-19,3.4
C=CCOC(=O)c1cccc(C=O)c1 + C=CC=C -> O=Cc1cccc(C(=O)OCC2CC=CCC2)c1,-173,-108,19.0
C=CCOC(=O)c1cccc(F)c1 + BrBr -> O=C(OCC(Br)CBr)c1cccc(F)c1,-121,-69,12.1
C=CCOC(=O)c1cccc(F)c1 + ClCl -> C=CCOC(=O)c1cc(F)cc(Cl)c1 + Cl,-118,-117,20.4
C=CCOC(=O)c1cccc(O)c1 + ClCl -> C=CCOC(=O)c1cc(O)cc(Cl)c1 + Cl,-120,-118,20.7
C=CCOC(=O)c1cccc(O)c1 + Br -> O=C(OCCCBr)c1cccc(O)c1,-78,-29,5.1
C=CCOC(=O)c1cccc(OC(C)=O)c1 + O -> C=CCO + CC(=O)Oc1cccc(C(=O)O)c1,17,10,-1.7
C=CCOC(=O)c1cccc(OC(C)=O)c1 + ClCl -> C=CC(Cl)OC(=O)c1cccc(OC(C)=O)c1 + Cl,-123,-119,20.8
C=CCOC(=O)c1cccc(S)c1 + Br -> CC(Br)COC(=O)c1cccc(S)c1,-84,-36,6.3
C=CCOC(=O)c1cccc(S)c1 + Cl -> O=C(OCCCCl)c1cccc(S)c1,-68,-22,3.8